Calculated positions (Å), a relaxed molecule. Atoms in no particular order

18
C6H9NO2
H 0.746 -0.644 -3.340
C 0.588 -0.746 -0.064
C -0.576 1.469 1.508
H 0.869 -1.448 1.920
C 0.539 -0.814 -2.299
C 0.763 -0.503 1.392
H -2.352 1.125 0.606
H 1.991 0.493 -1.167
C -0.404 -1.646 -1.793
N -1.469 1.566 0.392
H 0.373 1.936 1.237
O -0.329 0.155 2.006
H -1.011 2.005 2.347
C 1.189 -0.225 -1.166
H -1.126 -2.301 -2.241
H -1.086 1.122 -0.431
O -0.387 -1.622 -0.434
H 1.683 0.076 1.525

SMILES: NCOCc1ccco1